**Tautomers (computed, gas phase, 298.15 K, from a machine-learned potential, ±1.9 kJ/mol)**

| tautomer A | tautomer B | ΔH (A to B) (kJ/mol) | ΔG (A to B) (kJ/mol) | B at equilibrium (%) |
| --- | --- | --- | --- | --- |
| CC(=O)NN1CCC(c2ccccc2)C1 | CC(O)=NN1CCC(c2ccccc2)C1 | 17 | 20 | <1 |
| CC(=O)NN1CCC(c2ccccc2)C1 | C=C(O)NN1CCC(c2ccccc2)C1 | 91 | 94 | <1 |
| CCC(=O)NCS(C)(=O)=O | CC=C(O)NCS(C)(=O)=O | 106 | 105 | <1 |
| CCC(=O)NCS(C)(=O)=O | CCC(O)=NCS(C)(=O)=O | 48 | 52 | <1 |
| NC(C(=O)NCS)C(F)(F)F | NC(C(O)=NCS)C(F)(F)F | 61 | 61 | <1 |
| NC(C(=O)NCS)C(F)(F)F | NC(=C(O)NCS)C(F)(F)F | 81 | 80 | <1 |
| NC(C(=O)NCS)C(F)(F)F | N=C(C(O)NCS)C(F)(F)F | 113 | 112 | <1 |
| NC(=O)COC(=O)NCCl | N=C(O)COC(=O)NCCl | 52 | 52 | <1 |
| NC(=O)COC(=O)NCCl | N=C(O)COC(O)=NCCl | 128 | 128 | <1 |
| NC(=O)COC(=O)NCCl | NC(O)=COC(O)=NCCl | 179 | 180 | <1 |
| NC(=O)COC(=O)NCCl | NC(=O)COC(O)=NCCl | 77 | 76 | <1 |